Conformers of CP(C)c1cc(Cl)cc([Si](C)(C)C)c1 (calculated, gas phase, atoms numbered as in the SMILES, hydrogens last, from a machine-learned potential, ±0.4 kJ/mol)

conformer: shape, relative energy (kJ/mol)
1: C1-P2-C4-C5 -51°; C8-C9-Si10-C11 179°, 0.00
2: C1-P2-C4-C5 130°; C8-C9-Si10-C11 0°, 0.59